# Acidities (computed, gas phase, 298.15 K, ±2 kJ/mol)

## C#CC1CCC(F)CC1

ion formed: atom | deprotonation enthalpy (kJ/mol)
[C-]#CC1CCC(F)CC1: C | 1570.3

## C=CC1CCC(O)CC1

C=CC1CCC([O-])CC1: O | 1557.8

## CC1CCC(C#N)CC1

CC1CC[C-](C#N)CC1: C | 1567.2

## CC1CCC(CN)CC1

CC1CCC(C[NH-])CC1: N | 1652.8

## CC1CCC(O)CC1

CC1CCC([O-])CC1: O | 1565.8